Calculated geometry of CCC/C(=N\O)C(F)F, C5H9F2NO (gas phase, Å, at the energy minimum)

Rotational constants (GHz): 1.798, 1.174, 0.837

18
CCC/C(=N\O)C(F)F C5H9F2NO
C -0.1842 -0.0568 -0.5940
C 0.9292 0.8334 -0.0345
C -0.8871 -0.8228 0.4791
F 0.8059 -2.3505 0.9903
N -1.7982 -0.3872 1.2619
H 1.6587 0.2087 0.4817
O -2.1087 0.9448 0.9942
H 0.8910 2.2772 -1.6438
F -0.7625 -2.9944 -0.3762
C 1.6069 1.6281 -1.1398
H 2.0399 0.9647 -1.8886
H -2.8080 1.1240 1.6268
C -0.5273 -2.2508 0.7372
H 0.5024 1.5097 0.7059
H -0.9164 0.5592 -1.1161
H 2.4054 2.2524 -0.7433
H -1.0805 -2.6759 1.5699
H 0.2337 -0.7639 -1.3108